Conformers of C#C/C=C/c1cccc(C#N)c1, computed (isolated molecules, atoms numbered as in the SMILES, hydrogens last, from a machine-learned potential, ±0.004 eV)

conformer  shape             energy above the lowest (eV)
1          C3-C4-C5-C6 0°    0.000
2          C3-C4-C5-C6 172°  0.000